# Calculated reaction thermochemistry (gas phase, 298.15 K, machine-learned potential, ±0.9 kcal/mol)

| reaction | type | ΔH (kcal/mol) |
| --- | --- | --- |
| C=CC1CCCCC1Cc1ccccc1 + chlorine (ClCl) ⇌ C=CC1C(Cl)CCCC1Cc1ccccc1 + hydrogen chloride (Cl) | chlorination of a saturated carbon | -31.9 |
| C=CC1CCCCC1Cc1ccccc1 + methane (C) ⇌ C=CC1CCCCC1C + toluene (Cc1ccccc1) | exchange of groups with methane | 2.8 |